# Calculated geometry (isolated molecules, Å, at the energy minimum)

## C[C@@H]1CCC[C@H]2CCC[C@@]21CCc1cc(NO)ncc1C(F)(F)F, C18H25F3N2O

Rotational constants (GHz): 0.305, 0.166, 0.125

49
C[C@@H]1CCC[C@H]2CCC[C@@]21CCc1cc(NO)ncc1C(F)(F)F C18H25F3N2O
C -1.3464 1.7641 -2.7609
O 0.8887 -4.9614 -2.2410
C 0.1033 2.2387 1.2932
H 0.9497 1.8112 1.8312
C 1.4214 -1.6618 3.1748
F 2.6376 -1.0947 3.1145
C 0.9968 -3.9224 2.2171
H 0.7706 -6.1862 -0.6864
C -1.6200 2.0423 -0.3067
C -0.1776 0.0195 0.1815
H -0.6860 -0.4984 -0.6321
H 0.8303 -2.6607 -1.3500
H 1.7606 -0.5402 -0.6035
C 0.7111 -4.3249 0.0036
C -2.2469 1.4604 -1.5604
C 1.0982 -2.0615 0.6955
H 1.5693 3.5865 -2.3067
H 0.3258 3.2916 1.1220
H 1.7937 -0.0635 1.0835
C -0.1813 1.5470 -0.0484
C -1.2201 2.1111 2.0859
H 0.7145 1.6272 -3.3837
H -2.3869 0.3817 -1.4531
H -1.7318 1.2780 -3.6585
N 0.7826 -4.8040 1.2428
H -2.7128 0.8296 1.1167
H 1.5448 3.8159 -0.5647
H -3.1754 2.5199 1.1455
H -1.4189 3.0192 2.6524
H 1.0543 -4.3269 3.2173
H -0.7481 -0.2039 1.0834
C 0.1035 1.3309 -2.5281
C 0.7176 1.9188 -1.2447
H -1.5398 3.1245 -0.4634
H -3.2400 1.8860 -1.7199
C 1.2151 -0.6053 0.3381
C -2.3264 1.8467 1.0329
H -1.1646 1.2972 2.8065
N 0.3931 -5.2870 -0.9570
H 1.6980 1.4562 -1.1049
H 0.1035 -4.9891 -2.7929
H 0.1457 0.2391 -2.4863
H -1.3743 2.8395 -2.9556
C 0.8705 -2.9788 -0.3191
F 1.3584 -2.3164 4.3372
C 0.9801 3.4160 -1.4049
H 0.0644 3.9981 -1.4994
C 1.1560 -2.5586 2.0066
F 0.5382 -0.6510 3.2501

## C[C@@H]1CCC[C@H]2CCC[C@]21CCc1cc(NO)ncc1C(F)(F)F, C18H25F3N2O

Rotational constants (GHz): 0.324, 0.157, 0.124

49
C[C@@H]1CCC[C@H]2CCC[C@]21CCc1cc(NO)ncc1C(F)(F)F C18H25F3N2O
O -5.1848 -0.5142 -2.0428
H 0.3909 -2.9204 -0.3503
C -4.5747 0.2140 0.0949
H -5.5143 0.1180 -2.6860
H 1.8684 -3.5986 -1.0178
C -3.2782 0.5053 -0.3243
C 3.3748 -0.5098 1.3061
F -1.2736 2.2944 3.0270
C 3.1295 1.2419 -1.3213
N -4.9471 0.1584 1.3711
H -6.3090 -0.6073 -0.4128
H 3.0973 -0.0174 -3.1034
H 3.4182 2.2915 -1.3630
H 0.8146 -2.6236 -2.0362
N -5.6220 0.0217 -0.8087
C -2.6952 0.7347 1.9725
C 2.0060 -1.4880 -0.5947
F -2.2905 0.8780 4.2849
H 3.6805 -0.6597 2.3425
C 2.0676 1.0123 -0.2327
C 2.6169 0.8063 1.1740
C -0.8938 1.0305 0.1679
H 4.2922 -0.4761 0.7132
H -3.0388 0.5136 -1.3768
H -4.3330 0.3845 3.3134
C -4.0141 0.4264 2.2820
C 1.2203 -2.7220 -1.0297
C 2.4879 0.7587 -2.6419
H 2.4001 1.5623 -3.3712
F -0.6526 0.2356 3.0480
H 0.3511 0.9843 -2.3677
H 0.7974 -0.6358 -2.8708
C -0.1640 -0.2907 -0.1017
C 2.5148 -1.6752 0.8366
H 1.4276 1.8989 -0.2275
H -0.3540 1.6153 0.9080
H -0.0832 -0.8244 0.8463
C -1.7341 1.0336 3.0806
H -0.7987 -0.9064 -0.7445
C 1.2175 -0.1634 -0.7627
H 1.7864 0.8062 1.8869
H 1.6643 -1.7952 1.5151
H 3.2603 1.6467 1.4449
H 4.0355 0.6762 -1.1068
H -0.9387 1.6274 -0.7447
H 3.0807 -2.6081 0.8889
C -2.3031 0.7705 0.6253
H 2.8885 -1.4152 -1.2401
C 1.1078 0.2047 -2.2500

## C[C@@H]1CCC[C@@H]2CCC[C@@H]2C1, C11H20

Rotational constants (GHz): 1.860, 0.800, 0.599

31
C[C@@H]1CCC[C@@H]2CCC[C@@H]2C1 C11H20
H -1.4044 2.0601 0.7842
C -1.9458 -1.7375 -0.7245
H 2.8636 2.7241 1.1536
H -1.3408 -3.1925 -2.2574
H -3.0337 -1.7255 -0.7887
H 0.9652 2.0646 -0.3347
H 0.8502 0.8461 2.4446
H -1.6742 -1.5679 -2.8587
H 3.1943 1.0212 1.4702
C 0.1799 -1.6874 -1.7593
H -1.9806 0.3993 -0.8802
H 2.1404 -0.2237 -0.7617
C 0.4839 1.5447 1.6835
C -1.4358 -0.0669 1.1122
C -1.2532 -2.1323 -2.0230
H 1.2918 -0.7806 0.6594
H -1.4945 1.5956 2.4677
C 0.0458 -0.3283 -1.0496
H -1.6708 -2.4488 0.0604
H -2.4710 -0.2319 1.4231
H 0.7965 -1.6259 -2.6558
C 1.3308 1.3655 0.4269
C -1.0177 1.3454 1.5177
H 0.6577 -2.4012 -1.0814
H 3.4003 1.6682 -0.1567
C 2.7813 1.7191 0.7391
C -1.3658 -0.3557 -0.3814
H 0.6614 2.5486 2.0782
C 1.2468 -0.0484 -0.1541
H -0.8370 -0.8000 1.6622
H 0.0355 0.4520 -1.8159

## C[C@@H]1CCC[C@@H]2CCC[C@H]2C1, C11H20

Rotational constants (GHz): 1.752, 0.838, 0.620

31
C[C@@H]1CCC[C@@H]2CCC[C@H]2C1 C11H20
H -0.5202 -0.1155 -2.4100
C 1.4396 2.5169 1.6105
H 2.4154 2.9258 1.3481
C -0.1997 0.6694 1.2523
H -0.8590 -2.9256 1.2914
H 1.8918 0.6035 0.7921
H 0.8137 -1.2436 -2.5442
C -0.0725 -1.1245 -0.5907
H 0.0060 2.1629 -0.9749
H 1.4615 2.2311 2.6628
C 1.0000 1.7630 -0.7508
H -3.0066 -0.9158 0.5549
C -0.9660 -0.1978 0.2597
C 1.0783 1.3326 0.7204
H 2.3402 0.2482 -1.4322
C -1.5932 -2.5516 0.5742
H -0.8733 1.4489 1.6235
H -0.3407 -3.2426 -1.1031
H 0.0668 0.0615 2.1232
H -2.0445 -0.9637 2.0204
C -0.9237 -2.3785 -0.7840
H 1.6984 2.5907 -0.8974
C -2.0082 -1.1213 0.9421
H -1.4916 0.4643 -0.4337
C 1.3757 0.6611 -1.7437
H 1.5388 1.1077 -2.7271
H -1.6816 -2.1846 -1.5501
C 0.3747 -0.4809 -1.8950
H 0.8095 -1.4054 -0.0015
H -2.4299 -3.2486 0.5659
H 0.7002 3.3124 1.4971

## C[C@@H]1CCC[C@H]2CCC[C@H]2C1, C11H20

Rotational constants (GHz): 1.826, 0.853, 0.681

31
C[C@@H]1CCC[C@H]2CCC[C@H]2C1 C11H20
H 2.3647 -0.1239 -0.7445
H -0.4400 3.4041 -0.5915
H 1.0174 -1.1679 -2.8317
H -2.0208 2.4969 1.0859
H 1.6925 1.9375 1.0221
C 0.9446 -1.7298 -0.7361
H 1.8347 -2.3611 -0.8211
C -1.1462 -0.3932 1.2574
H -1.6594 0.7418 -0.4567
H -1.8604 -2.4158 1.2414
H -2.0697 -0.1671 1.7973
H 0.3146 0.9386 -1.4693
C -0.0179 3.0546 0.3538
C 0.0227 -2.4463 0.2518
C 0.3294 -1.6395 -2.1289
C -0.8847 0.7771 0.3152
C -1.2958 -1.7543 0.5809
H 1.7045 -0.4679 0.8356
C -0.9976 2.1231 1.0584
H -1.9024 -1.6414 -0.3218
H 0.5721 -2.5936 1.1869
H -0.3590 -0.4418 2.0170
H -0.1920 -3.4442 -0.1406
C 1.4356 -0.3705 -0.2210
C 1.1582 2.1244 0.0854
C 0.5031 0.8225 -0.3992
H 1.8795 2.5162 -0.6318
H 0.0927 -2.6351 -2.5059
H -0.5925 -1.0580 -2.1290
H -0.6737 1.9846 2.0941
H 0.2457 3.9298 0.9462

## C[C@@H]1CCC[C@@H]2CCC[C@@H]3COCC[C@@]231, C14H24O

Rotational constants (GHz): 0.815, 0.613, 0.487

39
C[C@@H]1CCC[C@@H]2CCC[C@@H]3COCC[C@@]231 C14H24O
H 0.0155 2.9274 -1.3192
H 0.9823 -2.4425 -0.1550
H -0.5909 1.4394 -2.9082
H -2.1329 0.9116 0.8339
H -2.8472 -0.5558 1.4520
C -1.9657 -1.1131 -1.0456
H -1.5463 -1.9285 -1.6411
C -0.0043 2.2118 -0.4957
O 3.1631 -0.9067 0.4645
C 2.4726 0.1634 1.0890
H 1.3265 0.9024 -1.4389
C -1.1321 -0.9170 0.2217
C 1.1205 -1.5300 -0.7406
H -2.4953 0.9579 -1.3644
H 0.8450 0.6892 3.2277
C -2.0019 0.1453 -1.9028
C 0.2728 0.6816 2.2964
H 1.0294 -1.1908 1.7349
H -0.9815 2.2844 -0.0251
H -2.5905 -0.0312 -2.8045
C -1.1171 0.1081 2.5491
H -2.9759 -1.4198 -0.7650
H -0.9974 -1.9020 0.6871
C 2.6123 -1.2232 -0.8015
C 0.3079 0.8206 -1.0552
H 2.5941 1.0841 0.5036
C -1.8908 -0.0675 1.2479
H 2.8151 -0.4049 -1.5020
H -0.1494 -0.2512 -2.8859
C -0.5830 0.5470 -2.2788
H 2.9593 0.3099 2.0527
C 0.2976 -0.3985 -0.0768
H 0.1934 1.7165 1.9710
H 0.7410 2.5353 0.2275
H -1.0108 -0.8678 3.0327
H 0.7737 -1.7434 -1.7524
H -1.6756 0.7441 3.2376
C 1.0078 -0.1894 1.2825
H 3.1586 -2.0967 -1.1532